Conformers of O=[N+]([O-])c1ccc(-c2ccco2)[nH]1, computed (gas phase, atoms numbered as in the SMILES, hydrogens last, from a machine-learned potential, ±0.4 kJ/mol)

conformer: shape | ΔE (kJ/mol)
1: O1-N2-C4-C5 180°; C6-C7-C8-C9 0° | 0.0
2: O1-N2-C4-C5 -180°; C6-C7-C8-C9 -180° | 4.0